Bond dissociation enthalpies, computed (gas phase, 298.15 K, machine-learned potential, ±0.5 kcal/mol)

CC(=O)CN=CCBr

| bond | radicals formed | bond dissociation enthalpy (kcal/mol) |
| --- | --- | --- |
| C-H | CC(=O)CN=[C]CBr + [H] | 99.4 |
| C-H | [CH2]C(=O)CN=CCBr + [H] | 95.9 |
| C-C | [CH]=NCC(C)=O + [CH2]Br | 89.8 |
| C-H | CC(=O)CN=C[CH]Br + [H] | 88.5 |
| C-C | [CH3] + O=[C]CN=CCBr | 85.7 |
| C-H | CC(=O)[CH]N=CCBr + [H] | 81.2 |
| C-N | [CH2]C(C)=O + [N]=CCBr | 70.2 |
| C-C | C[C]=O + [CH2]N=CCBr | 69.9 |
| C-Br | [CH2]C=NCC(C)=O + [Br] | 58.3 |

CC(=O)CN=CCC#N

| bond | radicals formed | bond dissociation enthalpy (kcal/mol) |
| --- | --- | --- |
| C-C | [CH2]C=NCC(C)=O + [C]#N | 107.0 |
| C-H | CC(=O)CN=[C]CC#N + [H] | 99.1 |
| C-H | [CH2]C(=O)CN=CCC#N + [H] | 95.9 |
| C-C | [CH3] + N#CCC=NC[C]=O | 85.6 |
| C-H | CC(=O)CN=C[CH]C#N + [H] | 84.9 |
| C-H | CC(=O)[CH]N=CCC#N + [H] | 84.3 |
| C-C | [CH]=NCC(C)=O + [CH2]C#N | 82.1 |
| C-C | C[C]=O + [CH2]N=CCC#N | 70.5 |
| C-N | [CH2]C(C)=O + [N]=CCC#N | 70.2 |

CC(=O)CN=CCC(C)(C)C

| bond | radicals formed | bond dissociation enthalpy (kcal/mol) |
| --- | --- | --- |
| C-H | [CH2]C(C)(C)CC=NCC(C)=O + [H] | 102.0 |
| C-H | CC(=O)CN=[C]CC(C)(C)C + [H] | 96.9 |
| C-H | [CH2]C(=O)CN=CCC(C)(C)C + [H] | 95.8 |
| C-C | [CH]=NCC(C)=O + [CH2]C(C)(C)C | 91.6 |
| C-H | CC(=O)CN=C[CH]C(C)(C)C + [H] | 88.5 |
| C-C | C[C](C)CC=NCC(C)=O + [CH3] | 87.1 |
| C-C | [CH3] + CC(C)(C)CC=NC[C]=O | 85.3 |
| C-H | CC(=O)[CH]N=CCC(C)(C)C + [H] | 81.3 |
| C-C | [CH2]C=NCC(C)=O + C[C](C)C | 75.7 |
| C-C | C[C]=O + [CH2]N=CCC(C)(C)C | 71.3 |
| C-N | [CH2]C(C)=O + CC(C)(C)CC=[N] | 68.6 |

CC(=O)CN=CCC(C)C

| bond | radicals formed | bond dissociation enthalpy (kcal/mol) |
| --- | --- | --- |
| C-H | [CH2]C(C)CC=NCC(C)=O + [H] | 101.9 |
| C-H | CC(=O)CN=[C]CC(C)C + [H] | 97.6 |
| C-H | C[C](C)CC=NCC(C)=O + [H] | 96.9 |
| C-H | [CH2]C(=O)CN=CCC(C)C + [H] | 95.8 |
| C-C | [CH]=NCC(C)=O + [CH2]C(C)C | 91.6 |
| C-C | C[CH]CC=NCC(C)=O + [CH3] | 88.8 |
| C-H | CC(=O)CN=C[CH]C(C)C + [H] | 87.8 |
| C-C | [CH3] + CC(C)CC=NC[C]=O | 85.9 |
| C-H | CC(=O)[CH]N=CCC(C)C + [H] | 81.4 |
| C-C | [CH2]C=NCC(C)=O + C[CH]C | 77.0 |
| C-C | C[C]=O + [CH2]N=CCC(C)C | 72.0 |
| C-N | [CH2]C(C)=O + CC(C)CC=[N] | 68.6 |

CC(=O)CN=CCC(F)(F)F

| bond | radicals formed | bond dissociation enthalpy (kcal/mol) |
| --- | --- | --- |
| C-F | CC(=O)CN=CC[C](F)F + [F] | 127.6 |
| C-H | CC(=O)CN=[C]CC(F)(F)F + [H] | 98.8 |
| C-H | [CH2]C(=O)CN=CCC(F)(F)F + [H] | 95.9 |
| C-H | CC(=O)CN=C[CH]C(F)(F)F + [H] | 93.6 |
| C-C | [CH]=NCC(C)=O + [CH2]C(F)(F)F | 92.4 |
| C-C | [CH2]C=NCC(C)=O + F[C](F)F | 88.1 |
| C-C | [CH3] + O=[C]CN=CCC(F)(F)F | 85.7 |
| C-H | CC(=O)[CH]N=CCC(F)(F)F + [H] | 81.9 |
| C-C | C[C]=O + [CH2]N=CCC(F)(F)F | 70.6 |
| C-N | [CH2]C(C)=O + [N]=CCC(F)(F)F | 69.9 |

CC(=O)CN=CCC(N)=O

| bond | radicals formed | bond dissociation enthalpy (kcal/mol) |
| --- | --- | --- |
| N-H | CC(=O)CN=CCC([NH])=O + [H] | 116.5 |
| C-N | CC(=O)CN=CC[C]=O + [NH2] | 102.4 |
| C-H | [CH2]C(=O)CN=CCC(N)=O + [H] | 99.2 |
| C-H | CC(=O)CN=[C]CC(N)=O + [H] | 97.6 |
| C-C | [CH]=NCC(C)=O + [CH2]C(N)=O | 90.3 |
| C-H | CC(=O)CN=C[CH]C(N)=O + [H] | 88.4 |
| C-C | [CH3] + NC(=O)CC=NC[C]=O | 86.6 |
| C-H | CC(=O)[CH]N=CCC(N)=O + [H] | 83.7 |
| C-C | [CH2]C=NCC(C)=O + N[C]=O | 78.4 |
| C-C | C[C]=O + [CH2]N=CCC(N)=O | 72.5 |
| C-N | [CH2]C(C)=O + [N]=CCC(N)=O | 72.1 |

CC(=O)CN=CCC1CC1

| bond | radicals formed | bond dissociation enthalpy (kcal/mol) |
| --- | --- | --- |
| C-H | CC(=O)CN=CCC1[CH]C1 + [H] | 108.8 |
| C-H | CC(=O)CN=CC[C]1CC1 + [H] | 106.6 |
| C-H | CC(=O)CN=[C]CC1CC1 + [H] | 97.5 |
| C-H | [CH2]C(=O)CN=CCC1CC1 + [H] | 95.8 |
| C-C | [CH]=NCC(C)=O + [CH2]C1CC1 | 88.2 |
| C-C | [CH2]C=NCC(C)=O + [CH]1CC1 | 87.2 |
| C-C | [CH3] + O=[C]CN=CCC1CC1 | 85.5 |
| C-H | CC(=O)CN=C[CH]C1CC1 + [H] | 84.5 |
| C-H | CC(=O)[CH]N=CCC1CC1 + [H] | 81.5 |
| C-C | C[C]=O + [CH2]N=CCC1CC1 | 71.3 |
| C-N | [CH2]C(C)=O + [N]=CCC1CC1 | 68.5 |

CC(=O)CN=CCC=O

| bond | radicals formed | bond dissociation enthalpy (kcal/mol) |
| --- | --- | --- |
| C-H | CC(=O)CN=[C]CC=O + [H] | 97.5 |
| C-H | [CH2]C(=O)CN=CCC=O + [H] | 95.8 |
| C-H | CC(=O)CN=CC[C]=O + [H] | 89.5 |
| C-C | [CH3] + O=[C]CN=CCC=O | 85.4 |
| C-H | CC(=O)CN=C[CH]C=O + [H] | 85.2 |
| C-C | [CH]=NCC(C)=O + [CH2]C=O | 83.0 |
| C-H | CC(=O)[CH]N=CCC=O + [H] | 81.7 |
| C-C | [CH2]C=NCC(C)=O + [CH]=O | 71.1 |
| C-C | C[C]=O + [CH2]N=CCC=O | 71.0 |
| C-N | [CH2]C(C)=O + [N]=CCC=O | 69.1 |